# Acidities of CNC1CNCSC1 (computed, gas phase, 298.15 K, ±1.9 kJ/mol)

ion formed: atom; deprotonation enthalpy (kJ/mol)
- C[N-]C1CNCSC1: N; 1595.8